Computed proton affinities (isolated molecules, 298.15 K, from a machine-learned potential, ±0.5 kcal/mol)

CC(=O)N1CCOC(C(F)(F)F)C1:

ion formed                    atom  proton affinity (kcal/mol)
CC(=[OH+])N1CCOC(C(F)(F)F)C1  O     211.3
CC(=O)N1CC[OH+]C(C(F)(F)F)C1  O     181.3

O=C(O)c1cccnc1Cl:

ion formed             atom  proton affinity (kcal/mol)
O=C(O)c1ccc[nH+]c1Cl   N     213.7
OC(=[OH+])c1cccnc1Cl   O     198.6
O=C([OH2+])c1cccnc1Cl  O     175.7